# Molecules in contact, calculated (isolated molecules, best geometry found, against the relaxed molecules far apart, ±0.1 kcal/mol)

pair	energy gained on contact (kcal/mol)	closest contact
C/C=C/C(=O)O with CC(C)=O (acetone)	9.5	H···O 1.78 Å